# Conformers of O=C(/C=C\[N+](=O)[O-])Cc1ccc(Cl)cc1, computed (gas phase, atoms numbered as in the SMILES, hydrogens last, ±0.4 kJ/mol)

conformer: shape | energy above the lowest (kJ/mol)
1: O1-C2-C3-C4 -107°; C3-C4-N5-O6 5°; O1-C2-C8-C9 -165°; C2-C8-C9-C10 -101° | 0.0
2: O1-C2-C3-C4 -101°; C3-C4-N5-O6 179°; O1-C2-C8-C9 -108°; C2-C8-C9-C10 -106° | 0.2
3: O1-C2-C3-C4 -103°; C3-C4-N5-O6 1°; O1-C2-C8-C9 -139°; C2-C8-C9-C10 75° | 1.5
4: O1-C2-C3-C4 102°; C3-C4-N5-O6 180°; O1-C2-C8-C9 -17°; C2-C8-C9-C10 -81° | 2.6